Computed electron affinities of radicals (isolated molecules, 298.15 K, ±0.03 eV):

radical	anion	electron affinity (eV)
[NH]Nc1nccc2c(NC(=O)Nc3nncc4[nH]cnc34)[nH]cc12	[NH-]Nc1nccc2c(NC(=O)Nc3nncc4[nH]cnc34)[nH]cc12	0.602
N[N]c1nccc2c(NC(=O)Nc3nncc4[nH]cnc34)[nH]cc12	N[N-]c1nccc2c(NC(=O)Nc3nncc4[nH]cnc34)[nH]cc12	1.476
NNc1nccc2c([N]C(=O)Nc3nncc4[nH]cnc34)[nH]cc12	NNc1nccc2c([N-]C(=O)Nc3nncc4[nH]cnc34)[nH]cc12	2.404
NNc1nccc2c(NC(=O)[N]c3nncc4[nH]cnc34)[nH]cc12	NNc1nccc2c(NC(=O)[N-]c3nncc4[nH]cnc34)[nH]cc12	2.942
NNc1nccc2c1=C[N]C=2NC(=O)Nc1nncc2[nH]cnc12	NNc1nccc2c(NC(=O)Nc3nncc4[nH]cnc34)[n-]cc12	1.964
[C]#CCNC(=O)c1cccc([N+](=O)[O-])c1	[C-]#CCNC(=O)c1cccc([N+](=O)[O-])c1	3.610
C#CC[N]C(=O)c1cccc([N+](=O)[O-])c1	C#CC[N-]C(=O)c1cccc([N+](=O)[O-])c1	3.612
[O]B(O)c1cccc(C=CCCO)c1	[O-]B(O)c1cccc(C=CCCO)c1	3.450
CCC(=C=O)CCC[O]	CCC(=C=O)CCC[O-]	2.172
COC(=O)[CH]N(C=O)CCCl	COC(=O)[CH-]N(C=O)CCCl	2.093
O=C1[CH]CC(C2CC2)CC1	O=C1[CH-]CC(C2CC2)CC1	1.606